**Geometry, computed (gas phase, Å, at the energy minimum)**

37
C11H16BrN3O4S2
C 0.147 0.477 -1.099
H 3.634 3.135 0.960
H 2.667 -0.913 1.837
C -4.505 -0.448 -0.063
C -2.890 -2.287 -1.012
H 0.872 -1.160 0.124
H 1.974 -0.718 -1.178
C 2.094 0.007 1.937
O 3.334 1.645 -1.415
C 4.275 2.259 0.923
H -0.817 -2.634 -0.873
H 5.228 2.500 0.457
O 4.363 -0.151 -0.044
N -4.444 -3.490 -1.721
H 1.432 2.606 -0.230
C -0.318 1.425 0.013
S 3.560 1.035 -0.131
H 4.433 1.842 1.913
Br 0.915 2.947 2.142
C -1.511 -1.808 -0.741
O -3.710 0.314 0.447
H 0.564 1.081 -1.909
H -4.911 -4.265 -2.157
S -1.142 -0.474 -1.930
H -5.583 -0.239 -0.043
O -0.975 0.744 1.051
C -4.140 -1.691 -0.734
C 1.940 0.654 0.569
C 1.273 -0.323 -0.445
N -3.118 -3.434 -1.646
C 1.038 1.914 0.510
H 1.102 -0.218 2.326
H 2.592 0.661 2.649
H -1.434 -1.410 0.267
H -0.924 2.248 -0.368
H -1.909 0.656 0.817
N -5.109 -2.489 -1.202
SMILES: C[C@@]1(S(C)(=O)=O)C[C@@H](SCc2n[nH]nc2C=O)[C@@H](O)[C@H]1Br